Tautomers (calculated, gas phase, 298.15 K, ±0.4 kcal/mol):

tautomer A,tautomer B,ΔH (A to B) (kcal/mol),ΔG (A to B) (kcal/mol)
CCc1nc(Br)cs1,CC=C1NC(Br)=CS1,22.2,21.6
CCc1nc(C#N)cs1,CC=C1NC(C#N)=CS1,21.9,21.2
CCc1nc(C)cs1,CC=C1NC(C)=CS1,21.4,20.9
CCc1nc(C=O)cs1,CC=C1NC(C=O)=CS1,18.6,17.6
CCc1nc(OC)cs1,CC=C1NC(OC)=CS1,22.3,22.0
CCc1nc(SC)cs1,CC=C1NC(SC)=CS1,21.3,20.5
CCc1nccs1,CC=C1NC=CS1,21.8,21.2
CN(C)c1csc(N)n1,CN(C)c1csc(=N)[nH]1,10.7,10.7